**Tautomeric equilibria (calculated, gas phase, 298.15 K, machine-learned potential, ±1.7 kJ/mol)**

tautomer A	tautomer B	ΔH (A to B) (kJ/mol)	ΔG (A to B) (kJ/mol)
C=Cc1coc(=O)[nH]1	C=Cc1coc(O)n1	41	42
C=C(O)Nc1cocn1	CC(=O)Nc1cocn1	-108	-108
CC(O)=Nc1cocn1	CC(=O)Nc1cocn1	-30	-34
C=C(O)Nc1ncco1	CC(=O)Nc1ncco1	-80	-81
C=C(O)N=c1[nH]cco1	CC(=O)Nc1ncco1	-119	-121
CC(=O)N=c1[nH]cco1	CC(=O)Nc1ncco1	-13	-14
CC(O)=Nc1ncco1	CC(=O)Nc1ncco1	-5	-8